## Computed electron affinities of radicals (gas phase, 298.15 K, from a machine-learned potential, ±1.9 kJ/mol)

{"radical": "OCC1C[N]SC1", "anion": "OCC1C[N-]SC1", "electron_affinity_kj_per_mol": 88}
{"radical": "C[N]C1(N)CCCC1", "anion": "C[N-]C1(N)CCCC1", "electron_affinity_kj_per_mol": 93}
{"radical": "CNC1([NH])CCCC1", "anion": "CNC1([NH-])CCCC1", "electron_affinity_kj_per_mol": 106}
{"radical": "CC#C[CH]C(=O)NC", "anion": "CC#C[CH-]C(=O)NC", "electron_affinity_kj_per_mol": 157}
{"radical": "CC(C)[CH]C(=O)CCl", "anion": "CC(C)[CH-]C(=O)CCl", "electron_affinity_kj_per_mol": 206}
{"radical": "CC(C)CC(=O)[CH]Cl", "anion": "CC(C)CC(=O)[CH-]Cl", "electron_affinity_kj_per_mol": 211}
{"radical": "[S]C1CCOCC1", "anion": "[S-]C1CCOCC1", "electron_affinity_kj_per_mol": 216}
{"radical": "[O]CC1CNSC1", "anion": "[O-]CC1CNSC1", "electron_affinity_kj_per_mol": 246}
{"radical": "[CH2]S(=O)C=C[N+](=O)[O-]", "anion": "[CH2-]S(=O)C=C[N+](=O)[O-]", "electron_affinity_kj_per_mol": 253}
{"radical": "CC#CCC(=O)[N]C", "anion": "CC#CCC(=O)[N-]C", "electron_affinity_kj_per_mol": 261}
{"radical": "C=CC[CH]C(=O)C(=O)O", "anion": "C=CC[CH-]C(=O)C(=O)O", "electron_affinity_kj_per_mol": 278}
{"radical": "[O]C(=O)C[N+](=O)[O-]", "anion": "O=C([O-])C[N+](=O)[O-]", "electron_affinity_kj_per_mol": 421}